# Reaction enthalpies from bond strengths, computed (isolated molecules, 298.15 K, bond dissociation enthalpies in kJ/mol, from a machine-learned potential, ±2 kJ/mol)

CC(=O)NN1CC1N(C)C + CCl -> CN(C)C + CC(=O)NN1CC1Cl: ΔH 20.9 kJ/mol
  broken: N-C in CC(=O)NN1CC1N(C)C 378.4, C-Cl in CCl 349.7
  formed: N-C in CN(C)C 329.9, C-Cl in CC(=O)NN1CC1Cl 377.3

CC(=O)OC1CN1[Si](C)(C)C + ClCl -> CC(=O)OCl + C[Si](C)(C)N1CC1Cl: ΔH 75.1 kJ/mol
  broken: O-C in CC(=O)OC1CN1[Si](C)(C)C 398.1, Cl-Cl in ClCl 242.0
  formed: O-Cl in CC(=O)OCl 196.7, C-Cl in C[Si](C)(C)N1CC1Cl 368.3